Conformers, calculated (gas phase, atoms numbered as in the SMILES, hydrogens last, from a machine-learned potential, ±0.1 kcal/mol)

OC/C=C/CBr

conformer	shape	ΔE (kcal/mol)
1	H7-O1-C2-C3 56°; O1-C2-C3-C4 -120°; C3-C4-C5-Br6 -116°	0.00
2	H7-O1-C2-C3 -58°; O1-C2-C3-C4 119°; C3-C4-C5-Br6 -116°	0.22
3	H7-O1-C2-C3 170°; O1-C2-C3-C4 123°; C3-C4-C5-Br6 -116°	1.07
4	H7-O1-C2-C3 68°; O1-C2-C3-C4 116°; C3-C4-C5-Br6 -115°	1.44
5	H7-O1-C2-C3 179°; O1-C2-C3-C4 0°; C3-C4-C5-Br6 0°	1.54

OC/C=C\CBr

conformer	shape	ΔE (kcal/mol)
1	H7-O1-C2-C3 -54°; O1-C2-C3-C4 -21°; C3-C4-C5-Br6 100°	0.00
2	H7-O1-C2-C3 58°; O1-C2-C3-C4 -119°; C3-C4-C5-Br6 108°	0.02
3	H7-O1-C2-C3 56°; O1-C2-C3-C4 -121°; C3-C4-C5-Br6 -105°	0.35
4	H7-O1-C2-C3 -53°; O1-C2-C3-C4 -65°; C3-C4-C5-Br6 -114°	0.86
5	H7-O1-C2-C3 -170°; O1-C2-C3-C4 -127°; C3-C4-C5-Br6 -99°	0.97

c1ccc(-c2cnccc2C2CC2)cc1

conformer	shape	ΔE (kcal/mol)
1	C3-C4-C5-C6 126°; C9-C10-C11-C12 116°	0.00
2	C3-C4-C5-C6 -100°; C9-C10-C11-C12 -106°	2.82

COc1c(S(C)(=O)=O)cc(C(C)=O)nc1C(F)F

conformer	shape	ΔE (kcal/mol)
1	C1-O2-C3-C4 -94°; C3-C4-S5-C6 -60°; C9-C10-C11-C12 179°; N14-C15-C16-F17 -122°	0.00
2	C1-O2-C3-C4 100°; C3-C4-S5-C6 64°; C9-C10-C11-C12 -180°; N14-C15-C16-F17 39°	0.39
3	C1-O2-C3-C4 -96°; C3-C4-S5-C6 178°; C9-C10-C11-C12 -179°; N14-C15-C16-F17 -127°	4.26

COC(=O)[C@H]1CC[C@H](C)C1

conformer	shape	ΔE (kcal/mol)
1	C1-O2-C3-O4 1°; O2-C3-C5-C6 79°	0.00
2	C1-O2-C3-O4 1°; O2-C3-C5-C6 74°	0.01
3	C1-O2-C3-O4 -1°; O2-C3-C5-C6 159°	0.04
4	C1-O2-C3-O4 0°; O2-C3-C5-C6 -71°	0.80
5	C1-O2-C3-O4 -2°; O2-C3-C5-C6 167°	0.86

COC(=O)[C@H]1CC[C@@H](C)C1

conformer	shape	ΔE (kcal/mol)
1	C1-O2-C3-O4 -1°; O2-C3-C5-C6 163°	0.00
2	C1-O2-C3-O4 1°; O2-C3-C5-C6 94°	0.11
3	C1-O2-C3-O4 0°; O2-C3-C5-C6 -49°	0.81
4	C1-O2-C3-O4 0°; O2-C3-C5-C6 -68°	1.61